Calculated positions (Å) and forces (kcal/mol/Å, ±0.2), distorted molecules. Atoms in the order of the SMILES, hydrogens last

CC(=O)[SiH2]CF

Energy above the relaxed shape: 40.3 kcal/mol

{"atoms": ["C", "C", "O", "Si", "C", "F", "H", "H", "H", "H", "H", "H", "H"],
 "positions": [[1.626, -1.543, -0.677], [0.441, -0.547, -0.735], [-0.231, -0.165, -1.695], [-0.129, 0.333, 0.798], [-1.719, 1.484, 0.438], [-2.164, 2.166, 1.34], [2.437, -0.988, -0.316], [1.706, -1.823, -1.643], [1.296, -2.329, 0.082], [0.93, 1.209, 1.432], [-0.522, -0.626, 1.857], [-2.557, 0.758, -0.155], [-1.343, 2.15, -0.449]],
 "forces": [[-85.6, 14.3, 56.1], [-5.7, 15.4, 5.7], [25.8, -26.5, -5.4], [-30.4, 35.0, 45.1], [74.1, -136.0, -226.7], [-73.4, 99.6, 150.4], [31.5, 12.5, 12.5], [20.5, -39.2, -67.0], [17.0, 18.0, -28.4], [-4.9, -8.3, -9.2], [2.9, -3.8, -1.0], [42.9, 40.8, 39.9], [-14.9, -21.9, 28.2]]}

BrC/C=C/c1ccccc1

Energy above the relaxed shape: 8.2 kcal/mol

{"atoms": ["Br", "C", "C", "C", "C", "C", "C", "C", "C", "C", "H", "H", "H", "H", "H", "H", "H", "H", "H"],
 "positions": [[4.232, 1.733, 1.006], [3.438, 0.56, -0.349], [1.976, 0.679, -0.302], [1.14, -0.299, 0.035], [-0.269, -0.271, 0.09], [-1.046, 0.9, 0.065], [-2.482, 0.841, 0.028], [-3.151, -0.383, 0.125], [-2.391, -1.503, 0.202], [-1.015, -1.481, 0.208], [3.756, -0.437, -0.088], [3.875, 0.904, -1.293], [1.533, 1.645, -0.627], [1.582, -1.251, 0.353], [-0.568, 1.823, -0.008], [-3.015, 1.83, 0.017], [-4.214, -0.38, 0.126], [-2.915, -2.479, 0.261], [-0.431, -2.425, 0.275]],
 "forces": [[2.1, 1.7, 1.4], [3.3, 4.6, -1.4], [-18.7, 32.8, -18.5], [42.8, -25.4, 14.2], [-74.3, -6.3, 6.6], [-46.3, -37.2, -11.2], [29.5, 30.5, 11.9], [9.0, 53.1, -7.4], [-8.5, -60.5, 5.5], [41.7, -3.2, -3.9], [4.6, -4.6, -2.1], [-3.4, -5.0, 6.8], [11.8, -14.4, 5.9], [-0.7, 4.5, -4.6], [13.4, 33.9, 0.0], [9.7, -29.7, -2.1], [-14.0, -6.2, 0.2], [12.5, 15.4, 0.3], [-14.5, 15.9, -1.6]]}